Conformers, computed (isolated molecules, atoms numbered as in the SMILES, hydrogens last, machine-learned potential, ±0.4 kJ/mol):

O=C(/C=C(\O)C(F)F)CCc1ccccc1

| conformer | shape | ΔE (kJ/mol) |
| --- | --- | --- |
| 1 | O1-C2-C3-C4 -1°; C3-C4-O5-H18 1°; C3-C4-C6-F7 -111°; O1-C2-C9-C10 72°; C2-C9-C10-C11 59°; hydrogen bond O5-H···O1 1.65 Å | 0.0 |
| 2 | O1-C2-C3-C4 -1°; C3-C4-O5-H18 -1°; C3-C4-C6-F7 -7°; O1-C2-C9-C10 69°; C2-C9-C10-C11 62°; hydrogen bond O5-H···O1 1.65 Å | 0.3 |
| 3 | O1-C2-C3-C4 0°; C3-C4-O5-H18 1°; C3-C4-C6-F7 8°; O1-C2-C9-C10 -39°; C2-C9-C10-C11 -67°; hydrogen bond O5-H···O1 1.66 Å | 0.7 |
| 4 | O1-C2-C3-C4 -1°; C3-C4-O5-H18 -1°; C3-C4-C6-F7 -10°; O1-C2-C9-C10 -1°; C2-C9-C10-C11 180°; hydrogen bond O5-H···O1 1.68 Å | 0.9 |
| 5 | O1-C2-C3-C4 1°; C3-C4-O5-H18 -1°; C3-C4-C6-F7 107°; O1-C2-C9-C10 -115°; C2-C9-C10-C11 58°; hydrogen bond O5-H···O1 1.66 Å | 3.5 |

O=C(/C=C(/O)C(F)F)COc1ccccc1

| conformer | shape | ΔE (kJ/mol) |
| --- | --- | --- |
| 1 | O1-C2-C3-C4 6°; C3-C4-O5-H18 -172°; C3-C4-C6-F7 154°; O1-C2-C9-O10 -157°; C2-C9-O10-C11 72° | 0.0 |
| 2 | O1-C2-C3-C4 2°; C3-C4-O5-H18 -174°; C3-C4-C6-F7 157°; O1-C2-C9-O10 159°; C2-C9-O10-C11 -71° | 0.2 |
| 3 | O1-C2-C3-C4 -5°; C3-C4-O5-H18 172°; C3-C4-C6-F7 90°; O1-C2-C9-O10 -179°; C2-C9-O10-C11 179° | 3.2 |

O=C(/C=C(\O)C(F)F)Cc1ccc([N+](=O)[O-])cc1

| conformer | shape | ΔE (kJ/mol) |
| --- | --- | --- |
| 1 | O1-C2-C3-C4 -1°; C3-C4-O5-H20 -1°; C3-C4-C6-F7 110°; O1-C2-C9-C10 -106°; C2-C9-C10-C11 -111°; hydrogen bond O5-H···O1 1.68 Å | 0.0 |
| 2 | O1-C2-C3-C4 1°; C3-C4-O5-H20 1°; C3-C4-C6-F7 -109°; O1-C2-C9-C10 -110°; C2-C9-C10-C11 -114°; hydrogen bond O5-H···O1 1.68 Å | 0.5 |
| 3 | O1-C2-C3-C4 -1°; C3-C4-O5-H20 -1°; C3-C4-C6-F7 109°; O1-C2-C9-C10 -1°; C2-C9-C10-C11 88°; hydrogen bond O5-H···O1 1.69 Å | 2.3 |
| 4 | O1-C2-C3-C4 -1°; C3-C4-O5-H20 0°; C3-C4-C6-F7 -124°; O1-C2-C9-C10 -114°; C2-C9-C10-C11 -117°; hydrogen bond O5-H···O1 1.70 Å | 6.3 |

O=C(/C=C(\O)C(F)F)Cc1ccco1

| conformer | shape | ΔE (kJ/mol) |
| --- | --- | --- |
| 1 | O1-C2-C3-C4 0°; C3-C4-O5-H16 -1°; C3-C4-C6-F7 -7°; O1-C2-C9-C10 -141°; C2-C9-C10-C11 -115°; hydrogen bond O5-H···O1 1.67 Å | 0.0 |
| 2 | O1-C2-C3-C4 1°; C3-C4-O5-H16 1°; C3-C4-C6-F7 -109°; O1-C2-C9-C10 124°; C2-C9-C10-C11 -92°; hydrogen bond O5-H···O1 1.68 Å | 0.8 |
| 3 | O1-C2-C3-C4 0°; C3-C4-O5-H16 -1°; C3-C4-C6-F7 -6°; O1-C2-C9-C10 127°; C2-C9-C10-C11 -92°; hydrogen bond O5-H···O1 1.68 Å | 0.9 |
| 4 | O1-C2-C3-C4 1°; C3-C4-O5-H16 -1°; C3-C4-C6-F7 -5°; O1-C2-C9-C10 143°; C2-C9-C10-C11 -90°; hydrogen bond O5-H···O1 1.67 Å | 1.0 |
| 5 | O1-C2-C3-C4 0°; C3-C4-O5-H16 0°; C3-C4-C6-F7 121°; O1-C2-C9-C10 -149°; C2-C9-C10-C11 -114°; hydrogen bond O5-H···O1 1.69 Å | 4.8 |

O=C(/C=C(/O)C1CC1)CCl

| conformer | shape | ΔE (kJ/mol) |
| --- | --- | --- |
| 1 | O1-C2-C3-C4 0°; C3-C4-O5-H12 0°; C3-C4-C6-C7 -146°; O1-C2-C9-Cl10 -163° | 0.0 |
| 2 | O1-C2-C3-C4 3°; C3-C4-O5-H12 -178°; C3-C4-C6-C7 -143°; O1-C2-C9-Cl10 -133° | 10.8 |
| 3 | O1-C2-C3-C4 -9°; C3-C4-O5-H12 -180°; C3-C4-C6-C7 -73°; O1-C2-C9-Cl10 137° | 13.9 |

O=C(/C=C(/O)C1CC1)CO

| conformer | shape | ΔE (kJ/mol) |
| --- | --- | --- |
| 1 | O1-C2-C3-C4 3°; C3-C4-O5-H12 0°; C3-C4-C6-C7 145°; O1-C2-C9-O10 1°; C2-C9-O10-H20 -1°; hydrogen bond O10-H···O1 1.97 Å | 0.0 |
| 2 | O1-C2-C3-C4 -1°; C3-C4-O5-H12 -180°; C3-C4-C6-C7 -145°; O1-C2-C9-O10 -1°; C2-C9-O10-H20 1°; hydrogen bond O10-H···O1 1.97 Å | 9.0 |